# Isomers, computed (isolated molecules, 298.15 K, machine-learned potential, ±1 kJ/mol)

## C14H22N2OS

isomer: enthalpy above the lowest of these (kJ/mol)
- C#C[C@H]1N[C@H]2[C@@H]3NCCC[C@H]3CS[C@H]2[C@@H]1OCC: 0
- C#C[C@H]1N[C@H]2[C@@H]3NCCC[C@H]3CS[C@@H]2[C@H]1OCC: 14
- C#C[C@H]1N[C@H]2[C@@H]3NCCC[C@H]3CS[C@H]2[C@H]1OCC: 24
- C#C[C@H]1N[C@H]2[C@H]3NCCC[C@@H]3CS[C@H]2[C@H]1OCC: 25

## C8H12O2

- C=CC/C=C\OCC(=C)O: 0
- C=CC/C=C/OCC(=C)O: 2

## C7H16BN3O3

- N[C@H]1C[C@@H]2[C@@H](CCN2B(O)O)NCO1: 0
- N[C@H]1C[C@@H]2[C@H](CCN2B(O)O)NCO1: 8
- N[C@H]1C[C@H]2[C@H](CCN2B(O)O)NCO1: 10
- N[C@H]1C[C@H]2[C@@H](CCN2B(O)O)NCO1: 21